Binding of pairs of molecules (calculated, isolated molecules, best geometry found, against the relaxed molecules far apart, ±0.4 kJ/mol)

{"pair": "O=[N+]([O-])C(Cl)Cl with acetonitrile, CC#N", "interaction_energy_kj_per_mol": -25.9, "closest_contact": "H···N 2.46 Å"}

13
O=[N+]([O-])C(Cl)Cl and CC#N, interaction energy -25.9 kJ/mol
O 1.225 1.344 0.404
N 1.328 0.235 -0.072
O 1.344 -0.818 0.539
C 1.425 0.072 -1.592
Cl 3.024 -0.547 -1.947
Cl 1.089 1.564 -2.404
H 0.672 -0.666 -1.839
C -1.705 -0.141 1.645
C -1.674 -0.308 0.198
N -1.609 -0.434 -0.949
H -2.688 0.198 1.959
H -1.476 -1.089 2.124
H -0.955 0.592 1.934